# Deprotonation enthalpies, computed (gas phase, 298.15 K, ±0.03 eV)

## O=C(Nc1nnc(CCc2ccncc2)o1)ONc1cscn1

ion formed	atom	deprotonation enthalpy (eV)
O=C([N-]c1nnc(CCc2ccncc2)o1)ONc1cscn1	N	13.941
O=C(Nc1nnc(CCc2ccncc2)o1)O[N-]c1cscn1	N	14.462

## O=C(Nc1nnc2cncnc2n1)c1ccncc1

ion formed	atom	deprotonation enthalpy (eV)
O=C([N-]c1nnc2cncnc2n1)c1ccncc1	N	13.944